Calculated reaction enthalpies from bond strengths (gas phase, 298.15 K, bond dissociation enthalpies in kcal/mol, from a machine-learned potential, ±0.5 kcal/mol)

C=C=CCOC(F)(F)F + chlorine, ClCl -> hydrogen chloride, Cl + C=C=CC(Cl)OC(F)(F)F: ΔH -27.9 kcal/mol
  broken: H-C in C=C=CCOC(F)(F)F 87.0, Cl-Cl in chlorine, ClCl 57.8
  formed: H-Cl in hydrogen chloride, Cl 103.0, C-Cl in C=C=CC(Cl)OC(F)(F)F 69.7